## Calculated bond dissociation enthalpies (isolated molecules, 298.15 K, ±2 kJ/mol)

### C=CC(Cc1cccs1)OC(C)=O

bond,radicals formed,bond dissociation enthalpy (kJ/mol)
C-H,C=CC(Cc1cc[c]s1)OC(C)=O + [H],492
C-H,C=CC(Cc1c[c]cs1)OC(C)=O + [H],483
C-H,C=CC(Cc1[c]ccs1)OC(C)=O + [H],483
C-H,[CH]=CC(Cc1cccs1)OC(C)=O + [H],468
C-H,C=[C]C(Cc1cccs1)OC(C)=O + [H],460
C-C,[CH2]C(C=C)OC(C)=O + [c]1cccs1,458
C-O,C=CC([O])Cc1cccs1 + C[C]=O,421
C-C,[CH]=C + CC(=O)O[CH]Cc1cccs1,417
C-H,[CH2]C(=O)OC(C=C)Cc1cccs1 + [H],413
C-C,C=CC(Cc1cccs1)O[C]=O + [CH3],393
C-H,C=CC([CH]c1cccs1)OC(C)=O + [H],362
C-H,C=C[C](Cc1cccs1)OC(C)=O + [H],352
C-O,C=C[CH]Cc1cccs1 + CC([O])=O,317
C-C,C=C[CH]OC(C)=O + [CH2]c1cccs1,251

### C=CCC(C#N)OC(C)=O

bond,radicals formed,bond dissociation enthalpy (kJ/mol)
C-C,C=CC[CH]OC(C)=O + [C]#N,481
C-H,[CH]=CCC(C#N)OC(C)=O + [H],467
C-H,C=[C]CC(C#N)OC(C)=O + [H],456
C-C,[CH]=C + [CH2]C(C#N)OC(C)=O,429
C-O,C=CCC([O])C#N + C[C]=O,422
C-H,[CH2]C(=O)OC(C#N)CC=C + [H],413
C-C,C=CCC(C#N)O[C]=O + [CH3],403
C-H,C=CC[C](C#N)OC(C)=O + [H],389
C-H,C=C[CH]C(C#N)OC(C)=O + [H],370
C-O,C=CC[CH]C#N + CC([O])=O,327
C-C,[CH2]C=C + CC(=O)O[CH]C#N,282

### C=CCC(C)OC(C)=O

bond,radicals formed,bond dissociation enthalpy (kJ/mol)
C-H,[CH]=CCC(C)OC(C)=O + [H],465
C-H,C=[C]CC(C)OC(C)=O + [H],452
C-H,[CH2]C(CC=C)OC(C)=O + [H],432
C-C,[CH]=C + [CH2]C(C)OC(C)=O,424
C-O,C=CCC(C)[O] + C[C]=O,423
C-H,C=CC[C](C)OC(C)=O + [H],417
C-H,[CH2]C(=O)OC(C)CC=C + [H],412
C-C,C=CCC(C)O[C]=O + [CH3],392
C-O,C=CC[CH]C + CC([O])=O,379
C-C,C=CC[CH]OC(C)=O + [CH3],378
C-H,C=C[CH]C(C)OC(C)=O + [H],364
C-C,[CH2]C=C + C[CH]OC(C)=O,312